## Proton affinities, computed (gas phase, 298.15 K, machine-learned potential, ±2 kJ/mol)

### N#CC1CCOC1

| ion formed | atom | proton affinity (kJ/mol) |
| --- | --- | --- |
| [NH+]#CC1CCOC1 | N | 799.6 |
| N#CC1CC[OH+]C1 | O | 779.0 |

### O=C(Nc1cnccn1)C1CCCSC1

| ion formed | atom | proton affinity (kJ/mol) |
| --- | --- | --- |
| O=C(Nc1cncc[nH+]1)C1CCCSC1 | N | 947.8 |
| [OH+]=C(Nc1cnccn1)C1CCCSC1 | O | 915.3 |
| O=C(Nc1c[nH+]ccn1)C1CCCSC1 | N | 910.4 |
| O=C(Nc1cnccn1)C1CCC[SH+]C1 | S | 858.8 |

### CSc1ccnc(C)n1

| ion formed | atom | proton affinity (kJ/mol) |
| --- | --- | --- |
| CSc1cc[nH+]c(C)n1 | N | 944.5 |
| CSc1ccnc(C)[nH+]1 | N | 921.3 |
| C[SH+]c1ccnc(C)n1 | S | 805.4 |

### CCc1nnc(B(O)OC#N)nc1OC(F)(F)F

| ion formed | atom | proton affinity (kJ/mol) |
| --- | --- | --- |
| CCc1n[nH+]c(B(O)OC#N)nc1OC(F)(F)F | N | 877.1 |
| CCc1[nH+]nc(B(O)OC#N)nc1OC(F)(F)F | N | 847.4 |
| CCc1nnc(B(O)OC#[NH+])nc1OC(F)(F)F | N | 816.4 |
| CCc1nnc(B(O)OC#N)[nH+]c1OC(F)(F)F | N | 804.2 |
| CCc1nnc(B(O)OC#N)nc1[OH+]C(F)(F)F | O | 617.6 |